Calculated bonds broken and formed (gas phase, 298.15 K, bond dissociation enthalpies in kcal/mol, ±0.6 kcal/mol):

COC(=O)N1C(OC)NC2CCCCC21 + N -> CN + COC1NC2CCCCC2N1C(=O)O
Broken: C-O in COC(=O)N1C(OC)NC2CCCCC21 86.4, N-H in N 107.2
Formed: C-N in CN 84.2, O-H in COC1NC2CCCCC2N1C(=O)O 109.9
ΔH = 193.6 - 194.1 = -0.5 kcal/mol